Conformers (calculated, gas phase, atoms numbered as in the SMILES, hydrogens last, machine-learned potential, ±0.004 eV):

**CC(=O)N[C@H]1CCC[C@]2(O)COC[C@H](C=O)[C@@H]12**

| conformer | shape | energy above the lowest (eV) |
| --- | --- | --- |
| 1 | C1-C2-N4-C5 176°; C2-N4-C5-C6 144°; C8-C9-O10-H29 -157°; C13-C14-C15-O16 -82°; N4 on C5 axial; O10 on C9 axial; C11 on C9 equatorial; C14 on C17 equatorial; C8 on C9 equatorial; O10 on C9 axial; C15 on C14 equatorial; C5 on C17 equatorial; hydrogen bond N4-H···O10 2.29 Å; hydrogen bond O10-H···O12 2.24 Å | 0.000 |
| 2 | C1-C2-N4-C5 5°; C2-N4-C5-C6 95°; C8-C9-O10-H29 -153°; C13-C14-C15-O16 -108°; N4 on C5 axial; O10 on C9 axial; C11 on C9 equatorial; C14 on C17 equatorial; C8 on C9 equatorial; O10 on C9 axial; C15 on C14 equatorial; C5 on C17 equatorial; hydrogen bond N4-H···O10 2.16 Å; hydrogen bond O10-H···O12 2.23 Å | 0.150 |
| 3 | C1-C2-N4-C5 -179°; C2-N4-C5-C6 144°; C8-C9-O10-H29 -160°; C13-C14-C15-O16 -84°; hydrogen bond O10-H···O12 2.30 Å | 0.229 |
| 4 | C1-C2-N4-C5 -175°; C2-N4-C5-C6 120°; C8-C9-O10-H29 -154°; C13-C14-C15-O16 -3°; hydrogen bond O10-H···O12 2.25 Å | 0.247 |
| 5 | C1-C2-N4-C5 -175°; C2-N4-C5-C6 83°; C8-C9-O10-H29 -59°; C13-C14-C15-O16 -122°; hydrogen bond N4-H···O10 2.06 Å | 0.269 |

**CC(=O)N[C@H]1CCC[C@]2(O)COC[C@@H](C=O)[C@H]12**

| conformer | shape | energy above the lowest (eV) |
| --- | --- | --- |
| 1 | C1-C2-N4-C5 -174°; C2-N4-C5-C6 134°; C8-C9-O10-H29 -150°; C13-C14-C15-O16 -12°; N4 on C5 equatorial; O10 on C9 equatorial; C11 on C9 axial; C14 on C17 equatorial; C8 on C9 equatorial; O10 on C9 axial; C15 on C14 axial; C5 on C17 axial; hydrogen bond O10-H···O12 2.19 Å | 0.000 |
| 2 | C1-C2-N4-C5 -177°; C2-N4-C5-C6 78°; C8-C9-O10-H29 -48°; C13-C14-C15-O16 99°; N4 on C5 axial; O10 on C9 axial; C11 on C9 equatorial; C14 on C17 axial; C8 on C9 axial; O10 on C9 equatorial; C15 on C14 equatorial; C5 on C17 equatorial; hydrogen bond N4-H···O10 2.10 Å | 0.098 |
| 3 | C1-C2-N4-C5 178°; C2-N4-C5-C6 -65°; C8-C9-O10-H29 -151°; C13-C14-C15-O16 -13°; N4 on C5 equatorial; O10 on C9 equatorial; C11 on C9 axial; C14 on C17 equatorial; C8 on C9 equatorial; O10 on C9 axial; C15 on C14 axial; C5 on C17 axial; hydrogen bond O10-H···O12 2.19 Å | 0.124 |
| 4 | C1-C2-N4-C5 -176°; C2-N4-C5-C6 83°; C8-C9-O10-H29 -168°; C13-C14-C15-O16 30°; N4 on C5 axial; O10 on C9 axial; C11 on C9 equatorial; C14 on C17 axial; C8 on C9 axial; O10 on C9 equatorial; C15 on C14 equatorial; C5 on C17 equatorial; hydrogen bond N4-H···O10 2.12 Å | 0.138 |
| 5 | C1-C2-N4-C5 -175°; C2-N4-C5-C6 87°; C8-C9-O10-H29 -83°; C13-C14-C15-O16 -169°; N4 on C5 equatorial; O10 on C9 equatorial; C11 on C9 axial; C14 on C17 equatorial; C8 on C9 equatorial; O10 on C9 axial; C15 on C14 axial; C5 on C17 axial | 0.145 |